**Calculated bonds broken and formed (isolated molecules, 298.15 K, bond dissociation enthalpies in kJ/mol, ±1.9 kJ/mol)**

CC(=O)OC(O)S + F → CC(=O)OC(O)F + S: ΔH -15 kJ/mol
  broken: C-S in CC(=O)OC(O)S 299, F-H in F 570
  formed: C-F in CC(=O)OC(O)F 504, S-H in S 380